## Computed tautomers (isolated molecules, 298.15 K, ±2 kJ/mol)

tautomer A: tautomer B | ΔH (A to B) (kJ/mol) | ΔG (A to B) (kJ/mol)
CC(O)=NC1C=CCC=C1: CC(=O)NC1C=CCC=C1 | -60 | -63
C=C(O)NC1C=CCC=C1: CC(=O)NC1C=CCC=C1 | -104 | -108
CC(=O)OC1C=CC(=C(N)O)C=C1: CC(=O)OC1C=CC(C(N)=O)C=C1 | -59 | -55
C=C(O)OC1C=CC(C(N)=O)C=C1: CC(=O)OC1C=CC(C(N)=O)C=C1 | -118 | -118
C=C(O)OC1C=CC(C(=N)O)C=C1: CC(=O)OC1C=CC(C(N)=O)C=C1 | -167 | -168
CC(=O)OC1C=CC(C(=N)O)C=C1: CC(=O)OC1C=CC(C(N)=O)C=C1 | -56 | -54
C=C(O)OC1C=CC(C)C=C1: CC(=O)OC1C=CC(C)C=C1 | -111 | -114
C=C(O)OC1C=CC(OC(F)(F)F)C=C1: CC(=O)OC1C=CC(OC(F)(F)F)C=C1 | -112 | -114